A distorted molecule, calculated positions (Å), relaxed positions (Å), forces (eV/Å, ±0.009) and work on the way back, half of force times distance (eV). Atoms in the order of the SMILES, hydrogens last

## C[Si](C)(C)[C@H]1NC(=O)[C@H]1C#N

C1: at (-0.847, -2.066, -1.138); relaxed (-0.831, -2.061, -1.143); force (0.293, -0.189, 0.029); work (0.002)
Si2: at (-0.702, -0.564, -0.016); relaxed (-0.689, -0.550, -0.053); force (-0.480, 0.708, -1.082); work (0.022)
C3: at (-1.476, 0.972, -0.879); relaxed (-1.451, 0.924, -0.898); force (1.275, -3.096, -1.424); work (0.104)
C4: at (-1.469, -0.868, 1.639); relaxed (-1.433, -0.867, 1.624); force (0.926, -1.749, -0.998); work (0.023)
C5: at (1.156, -0.287, 0.157); relaxed (1.181, -0.274, 0.163); force (1.205, 0.410, -0.045); work (0.018)
N6: at (1.898, 0.184, -1.072); relaxed (1.891, 0.192, -1.052); force (-0.473, 0.271, 1.769); work (0.020)
C7: at (2.253, 1.404, -0.582); relaxed (2.253, 1.409, -0.560); force (0.364, 0.795, 0.129); work (0.003)
O8: at (2.771, 2.399, -1.036); relaxed (2.768, 2.380, -1.032); force (-0.446, -0.977, 0.198); work (0.010)
C9: at (1.746, 1.014, 0.835); relaxed (1.724, 1.021, 0.853); force (-1.644, 0.881, 0.318); work (0.024)
C10: at (0.769, 1.949, 1.498); relaxed (0.777, 1.929, 1.469); force (4.434, -3.899, -3.048); work (0.101)
N11: at (-0.025, 2.581, 1.964); relaxed (0.001, 2.633, 1.960); force (-3.613, 2.990, 2.234); work (0.026)
H12: at (-0.350, -2.943, -0.673); relaxed (-0.347, -2.926, -0.688); force (-0.350, 0.407, -0.266); work (0.005)
H13: at (-1.900, -2.308, -1.324); relaxed (-1.877, -2.318, -1.314); force (0.231, -0.038, 0.038); work (0.003)
H14: at (-0.365, -1.893, -2.116); relaxed (-0.374, -1.895, -2.120); force (-0.202, -0.044, 0.354); work (0.000)
H15: at (-0.930, 1.139, -1.825); relaxed (-0.943, 1.151, -1.836); force (-0.196, 0.134, 0.427); work (0.000)
H16: at (-2.480, 0.717, -1.143); relaxed (-2.495, 0.710, -1.133); force (-0.753, -0.002, -0.089); work (0.005)
H17: at (-1.436, 1.792, -0.272); relaxed (-1.424, 1.813, -0.272); force (0.009, 2.235, 1.436); work (0.024)
H18: at (-2.506, -1.118, 1.501); relaxed (-2.489, -1.126, 1.527); force (-0.394, -0.077, 0.237); work (0.000)
H19: at (-0.922, -1.685, 2.136); relaxed (-0.935, -1.693, 2.132); force (-0.414, 0.034, -0.124); work (0.003)
H20: at (-1.324, -0.024, 2.220); relaxed (-1.365, 0.018, 2.257); force (-0.123, 1.738, 1.243); work (0.062)
H21: at (1.651, -1.178, 0.573); relaxed (1.652, -1.167, 0.584); force (-0.143, 0.130, -0.078); work (0.000)
H22: at (1.866, -0.139, -1.993); relaxed (1.860, -0.128, -2.006); force (-0.034, -0.442, -1.491); work (0.007)
H23: at (2.536, 0.833, 1.534); relaxed (2.546, 0.824, 1.539); force (0.526, -0.218, 0.233); work (0.004)

Sum of the work: 0.467 eV. Energy above the relaxed shape: 0.462 eV